# Geometry (calculated, isolated molecules, Å, at the energy minimum)

## N[C@@H]1CCC[C@@H]1C(F)(F)F, C6H10F3N

20
C6H10F3N
C 0.17 0.95 -1.01
C 0.41 -0.38 -1.76
C -0.15 -1.49 -0.85
H 1.48 -0.53 -1.93
H -1.17 -1.74 -1.13
F -1.31 1.10 2.41
C -0.65 0.55 0.22
C -0.16 -0.87 0.55
N 1.21 -0.85 1.05
H 1.54 -1.79 1.17
C -0.62 1.54 1.34
H -0.86 -1.37 1.22
H -0.08 -0.39 -2.73
H 1.27 -0.40 1.96
F 0.61 1.84 1.78
H -1.70 0.46 -0.06
H -0.35 1.69 -1.62
H 1.12 1.38 -0.69
H 0.44 -2.40 -0.88
F -1.19 2.70 0.97

Rotational constants (GHz): 2.248, 1.020, 0.894

## N[C@@H]1CCC[C@H]1C(F)(F)F, C6H10F3N

20
C6H10F3N
C -1.63 -0.01 0.25
H -1.23 1.29 -1.42
H -0.07 1.30 0.90
C -0.26 0.22 0.89
H -2.40 0.65 0.67
F 2.90 -0.30 -1.00
H -0.23 -1.56 -1.70
C 2.00 0.33 -0.22
F 1.84 1.56 -0.73
C 0.71 -0.43 -0.11
N -0.15 -0.38 2.21
H 0.75 -0.16 2.62
H 0.54 -0.10 -2.29
C -1.36 0.22 -1.23
H -1.92 -1.04 0.43
F 2.58 0.49 0.99
H -0.85 0.00 2.82
C -0.04 -0.52 -1.46
H -2.16 -0.14 -1.87
H 0.97 -1.42 0.26

Rotational constants (GHz): 1.944, 1.126, 0.865

## COc1cc(C(=O)O)c2nnsc2c1[Si](C)(C)C, C11H14N2O3SSi

32
C11H14N2O3SSi
H 2.19 -2.58 -1.32
C -0.96 1.50 2.91
C -1.85 0.34 -1.68
C 0.56 -0.51 -0.67
H 3.50 -1.86 -0.36
S -2.80 1.50 0.32
H 0.87 -1.34 -2.66
O 1.74 -0.93 -0.14
H 1.77 2.43 1.40
C -1.29 -0.70 -3.96
H 0.88 -0.96 3.87
H -0.58 1.67 3.92
O -0.51 -1.31 -4.64
N -3.08 0.83 -2.05
C -0.99 -0.37 -2.53
C -1.48 0.62 -0.35
H 1.30 -1.74 2.34
C 2.64 -1.64 -0.98
C 1.91 1.49 1.94
N -3.69 1.45 -1.12
H 2.22 1.74 2.95
C 0.22 -0.79 -2.01
C -0.26 0.20 0.21
O -2.47 -0.29 -4.45
H -1.14 2.48 2.47
H -2.97 0.19 -3.76
Si 0.33 0.51 1.98
H -0.38 -1.68 2.88
H 2.95 -1.04 -1.83
H 2.71 0.94 1.46
C 0.55 -1.12 2.85
H -1.91 0.98 3.00

Rotational constants (GHz): 0.492, 0.290, 0.194

## C[C@@H](C1CCCCC1)[C@@H]1CSC[C@@H](C(F)(F)F)C1, C14H23F3S

41
C14H23F3S
C 2.29 0.35 -2.69
S -0.67 -0.95 -3.89
H -1.27 3.07 2.88
H 2.65 -1.64 -2.33
F 3.10 0.72 -1.68
C -0.62 1.17 3.64
H 1.54 -0.67 -0.34
C 0.53 2.50 1.86
H 0.91 -2.21 -0.88
H 0.71 3.50 1.46
H -2.15 -0.22 0.08
C -1.29 -1.28 -2.23
H 0.17 3.17 3.88
H 1.54 -1.45 -4.56
C -1.15 -0.65 0.22
C 0.99 -1.62 -3.64
H -2.32 -0.92 -2.22
H -1.32 -2.36 -2.09
H 0.91 -2.70 -3.49
H -1.46 -0.68 2.97
C -0.46 -0.58 -1.16
C -1.32 -2.08 0.72
H -0.36 -2.51 1.02
F 3.02 0.39 -3.81
C 0.96 -1.15 -1.13
H -1.75 -2.73 -0.04
H -1.25 1.22 4.52
C 1.74 -1.04 -2.44
C -0.33 2.57 3.11
H 1.50 2.08 2.11
H -2.26 0.74 2.31
H 0.51 -0.26 1.55
H -0.42 0.46 -1.45
F 1.36 1.30 -2.80
H -1.06 2.10 0.45
H 0.33 0.71 3.94
H 0.54 1.60 -0.08
C -0.12 1.63 0.78
C -0.44 0.22 1.29
H -1.98 -2.13 1.58
C -1.28 0.31 2.57

Rotational constants (GHz): 0.583, 0.236, 0.190

## C[C@@H](C1CCCCC1)[C@H]1CSC[C@@H](C(F)(F)F)C1, C14H23F3S

41
C14H23F3S
H 1.35 0.76 -4.32
H -1.35 2.72 -0.09
C -2.88 -2.70 2.70
C 1.28 -0.23 -1.71
H 0.46 0.51 2.50
H -0.18 2.37 1.18
H 1.49 1.42 -0.36
C -0.53 -2.14 3.34
H 1.33 3.16 -3.69
H -1.82 1.73 1.26
H -1.19 -3.04 1.51
C 0.41 2.09 -2.07
F -3.76 -2.87 1.71
C -1.66 -0.93 1.42
H -0.85 -1.36 4.03
H 0.49 -0.70 -2.31
C -1.53 -2.25 2.19
H -1.33 0.42 -0.87
H 1.69 0.01 1.34
C 2.13 1.15 -3.65
C -0.34 -0.51 0.76
C 2.47 0.09 -2.61
C -1.00 1.95 0.59
F -2.79 -3.86 3.36
H -0.46 -3.07 3.89
H 3.00 1.38 -4.27
H 2.41 2.83 -2.34
H -0.03 -1.36 0.15
H 3.30 0.46 -2.00
H 0.07 3.00 -1.59
F -3.42 -1.81 3.55
C 0.71 1.01 -1.02
H -0.42 1.74 -2.70
C 1.61 2.40 -2.96
C -0.53 0.70 -0.17
C 0.74 -0.28 1.81
H 1.60 -0.97 -0.98
S 1.13 -1.78 2.74
H -1.99 -0.16 2.12
H -2.43 -1.02 0.66
H 2.83 -0.82 -3.10

Rotational constants (GHz): 0.733, 0.165, 0.155

## CC(=O)N[C@@H](C#CC(=O)O)c1nnc(NC/C=N/O)o1, C10H11N5O5

31
C10H11N5O5
N -1.90 -1.06 0.76
C 1.42 -0.04 0.69
C -1.96 2.33 -2.16
H 0.36 0.51 2.40
H -3.70 1.20 -1.81
C 0.90 -3.02 4.14
C -1.23 1.51 -3.17
C 3.18 0.45 -1.23
N 0.36 -1.54 2.30
O 0.54 0.54 -4.08
O 2.67 1.22 -2.22
H -0.23 -2.28 1.95
O -1.18 0.93 0.10
H -2.55 3.10 -2.66
N 0.03 1.34 -3.06
H 1.74 1.45 -2.04
H 1.09 -2.93 5.21
C -2.35 0.61 -0.51
C 0.31 -0.27 1.63
N -2.88 1.55 -1.34
H -1.77 1.03 -3.99
H 1.48 0.51 -3.88
C 2.25 0.18 -0.16
H 1.68 -3.65 3.70
H -1.24 2.83 -1.51
C 0.97 -1.65 3.52
O 1.54 -0.70 4.02
O 4.30 0.04 -1.27
H -0.06 -3.49 3.97
C -0.97 -0.18 0.87
N -2.82 -0.54 -0.17

Rotational constants (GHz): 0.405, 0.244, 0.165